## Proton affinities, calculated (isolated molecules, 298.15 K, machine-learned potential, ±0.018 eV)

### N#CC(F)Cl

ion formed: atom; proton affinity (eV)
[NH+]#CC(F)Cl: N; 7.416

### NC(F)Cl

[NH3+]C(F)Cl: N; 8.366

### O=CC(F)Cl

[OH+]=CC(F)Cl: O; 7.456

### OB(O)C(F)Cl

OB([OH2+])C(F)Cl: O; 7.392

### C#CC(C)(N)C#N

C#CC(C)([NH3+])C#N: N; 8.750
C#CC(C)(N)C#[NH+]: N; 8.240

### C#CC(N)(C#N)CC

C#CC([NH3+])(C#N)CC: N; 8.831
C#CC(N)(C#[NH+])CC: N; 8.260

### C#CCC(C)(N)C#N

C#CCC(C)([NH3+])C#N: N; 8.954
C#CCC(C)(N)C#[NH+]: N; 8.370